Tautomeric equilibria, calculated (gas phase, 298.15 K, from a machine-learned potential, ±0.7 kcal/mol)

tautomer A: tautomer B | ΔH (A to B) (kcal/mol) | ΔG (A to B) (kcal/mol) | B at equilibrium (%)
C=C(O)c1cccc(C#N)c1C(C)(C)C: CC(=O)c1cccc(C#N)c1C(C)(C)C | -11.5 | -12.0 | >99